Computed enthalpies of homolysis (isolated molecules, 298.15 K, some bonds left out, ±0.02 eV)

FC(F)(F)C1CNC2CNOC2C1:

bond: radicals formed | enthalpy of homolysis (eV)
C-F: [F] + F[C](F)C1CNC2CNOC2C1 | 5.523
C-C: F[C](F)F + [CH]1CNC2CNOC2C1 | 4.260
C-H: FC(F)(F)[C]1CNC2CNOC2C1 + [H] | 4.251
C-H: FC(F)(F)C1[CH]NC2CNOC2C1 + [H] | 3.976
N-H: FC(F)(F)C1C[N]C2CNOC2C1 + [H] | 4.156
C-H: FC(F)(F)C1CN[C]2CNOC2C1 + [H] | 4.058
C-H: FC(F)(F)C1CNC2[CH]NOC2C1 + [H] | 4.140
N-H: FC(F)(F)C1CNC2C[N]OC2C1 + [H] | 3.490
C-H: FC(F)(F)C1CNC2CNO[C]2C1 + [H] | 4.023
C-H: FC(F)(F)C1[CH]C2ONCC2NC1 + [H] | 4.259

C=CC(N=C=O)C1CO1:

C-C: [CH]=C + O=C=N[CH]C1CO1 | 3.958
C-N: C=C[CH]C1CO1 + [N]=C=O | 3.307
C-C: C=C[CH]N=C=O + [CH]1CO1 | 3.341
C-H: [CH]=CC(N=C=O)C1CO1 + [H] | 4.843
C-H: C=[C]C(N=C=O)C1CO1 + [H] | 4.785
C-H: C=C[C](N=C=O)C1CO1 + [H] | 3.340
C-H: C=CC(N=C=O)[C]1CO1 + [H] | 4.483
C-H: C=CC(N=C=O)C1[CH]O1 + [H] | 4.544

CC(C)C(N)C(=O)NCCN:

C-C: [CH3] + C[CH]C(N)C(=O)NCCN | 3.864
C-C: C[CH]C + N[CH]C(=O)NCCN | 3.109
C-N: CC(C)[CH]C(=O)NCCN + [NH2] | 3.563
C-C: CC(C)[CH]N + NCCN[C]=O | 3.564
C-N: CC(C)C(N)[C]=O + [NH]CCN | 4.247
C-N: CC(C)C(N)C([NH])=O + [CH2]CN | 4.299
C-C: [CH2]NC(=O)C(N)C(C)C + [CH2]N | 3.312
C-N: [CH2]CNC(=O)C(N)C(C)C + [NH2] | 3.782
C-H: [CH2]C(C)C(N)C(=O)NCCN + [H] | 4.383
C-H: C[C](C)C(N)C(=O)NCCN + [H] | 4.212
C-H: CC(C)[C](N)C(=O)NCCN + [H] | 3.708
N-H: CC(C)C([NH])C(=O)NCCN + [H] | 4.339
N-H: CC(C)C(N)C(=O)[N]CCN + [H] | 4.760
C-H: CC(C)C(N)C(=O)N[CH]CN + [H] | 4.049
C-H: CC(C)C(N)C(=O)NC[CH]N + [H] | 3.954
N-H: CC(C)C(N)C(=O)NCC[NH] + [H] | 4.358

COC(=O)CC(=O)C(=O)O:

C-O: [CH3] + [O]C(=O)CC(=O)C(=O)O | 3.935
C-O: C[O] + O=[C]CC(=O)C(=O)O | 4.390
C-C: CO[C]=O + [CH2]C(=O)C(=O)O | 3.648
C-C: [CH2]C(=O)OC + O=[C]C(=O)O | 3.557
C-C: COC(=O)C[C]=O + O=[C]O | 3.534
C-O: COC(=O)CC(=O)[C]=O + [OH] | 4.608
C-H: [CH2]OC(=O)CC(=O)C(=O)O + [H] | 4.351
C-H: COC(=O)[CH]C(=O)C(=O)O + [H] | 4.163

O=C1OC(O)CC1Br:

C-O: O=C1O[CH]CC1Br + [OH] | 4.368
C-Br: O=C1[CH]CC(O)O1 + [Br] | 2.664
C-H: O=C1O[C](O)CC1Br + [H] | 4.238
O-H: [O]C1CC(Br)C(=O)O1 + [H] | 4.632
C-H: O=C1OC(O)[CH]C1Br + [H] | 4.256
C-H: O=C1OC(O)C[C]1Br + [H] | 3.967

CCCOc1cccc(Cc2ccccc2)c1:

C-C: [CH3] + [CH2]COc1cccc(Cc2ccccc2)c1 | 3.934
C-C: [CH2]C + [CH2]Oc1cccc(Cc2ccccc2)c1 | 3.812
C-O: [CH2]CC + [O]c1cccc(Cc2ccccc2)c1 | 2.924
C-O: CCC[O] + [c]1cccc(Cc2ccccc2)c1 | 4.435
C-C: CCCOc1c[c]ccc1 + [CH2]c1ccccc1 | 3.935
C-C: [CH2]c1cccc(OCCC)c1 + [c]1ccccc1 | 3.936
C-H: [CH2]CCOc1cccc(Cc2ccccc2)c1 + [H] | 4.408
C-H: C[CH]COc1cccc(Cc2ccccc2)c1 + [H] | 4.299
C-H: CC[CH]Oc1cccc(Cc2ccccc2)c1 + [H] | 4.183
C-H: CCCOc1[c]ccc(Cc2ccccc2)c1 + [H] | 4.911
C-H: CCCOc1c[c]cc(Cc2ccccc2)c1 + [H] | 4.876
C-H: CCCOc1cc[c]c(Cc2ccccc2)c1 + [H] | 4.927
C-H: CCCOc1cccc([CH]c2ccccc2)c1 + [H] | 3.603
C-H: CCCOc1cccc(Cc2[c]cccc2)c1 + [H] | 4.881
C-H: CCCOc1cccc(Cc2c[c]ccc2)c1 + [H] | 4.877
C-H: CCCOc1cccc(Cc2cc[c]cc2)c1 + [H] | 4.894
C-H: CCCOc1[c]c(Cc2ccccc2)ccc1 + [H] | 4.897

O=NOc1ccc(S)cc1:

N-O: [N]=O + [O]c1ccc(S)cc1 | 0.710
C-O: [O]N=O + Sc1cc[c]cc1 | 3.171
C-S: O=NOc1cc[c]cc1 + [SH] | 3.809
C-H: O=NOc1[c]cc(S)cc1 + [H] | 4.948
C-H: O=NOc1c[c]c(S)cc1 + [H] | 4.900
S-H: O=NOc1ccc([S])cc1 + [H] | 3.448

OCc1cccc(OCCc2ccccc2)c1:

C-O: [OH] + [CH2]c1cccc(OCCc2ccccc2)c1 | 3.553
C-C: [CH2]O + [c]1cccc(OCCc2ccccc2)c1 | 4.320
C-O: OCc1c[c]ccc1 + [O]CCc1ccccc1 | 4.456
C-O: [O]c1cccc(CO)c1 + [CH2]Cc1ccccc1 | 2.979
C-C: [CH2]Oc1cccc(CO)c1 + [CH2]c1ccccc1 | 3.340
C-C: [CH2]COc1cccc(CO)c1 + [c]1ccccc1 | 4.522
O-H: [O]Cc1cccc(OCCc2ccccc2)c1 + [H] | 4.590
C-H: O[CH]c1cccc(OCCc2ccccc2)c1 + [H] | 3.600
C-H: OCc1[c]ccc(OCCc2ccccc2)c1 + [H] | 4.944
C-H: OCc1c[c]cc(OCCc2ccccc2)c1 + [H] | 4.876
C-H: OCc1cc[c]c(OCCc2ccccc2)c1 + [H] | 4.973
C-H: OCc1cccc(O[CH]Cc2ccccc2)c1 + [H] | 4.196
C-H: OCc1cccc(OC[CH]c2ccccc2)c1 + [H] | 3.930
C-H: OCc1cccc(OCCc2[c]cccc2)c1 + [H] | 4.875
C-H: OCc1cccc(OCCc2c[c]ccc2)c1 + [H] | 4.890
C-H: OCc1cccc(OCCc2cc[c]cc2)c1 + [H] | 4.900
C-H: OCc1[c]c(OCCc2ccccc2)ccc1 + [H] | 4.833